**Computed vibrations (isolated molecules, harmonic)**

COc1ccc(CN(C)C(=O)CN(C)C)cc1, C13H20N2O2:

Vibrational wavenumbers, cm⁻¹: 17, 34, 40, 62, 74, 97, 102, 130, 168, 185, 194, 248, 254, 263, 274, 293, 330, 342, 373, 396, 412, 424, 441, 452, 500, 524, 582, 611, 646, 710, 721, 772, 800, 826, 844, 862, 884, 939, 960, 995, 1005, 1029, 1037, 1069, 1071, 1083, 1123, 1126, 1151, 1158, 1181, 1183, 1195, 1209, 1214, 1232, 1245, 1283, 1302, 1306, 1318, 1338, 1358, 1385, 1391, 1445, 1452, 1456, 1473, 1476, 1479, 1484, 1491, 1495, 1502, 1506, 1508, 1517, 1518, 1523, 1542, 1554, 1631, 1666, 1705, 2948, 2958, 2984, 3020, 3020, 3047, 3067, 3075, 3084, 3087, 3088, 3124, 3130, 3133, 3157, 3168, 3173, 3181, 3205, 3219
Zero-point energy: 200.2 kcal/mol
Entropy at 298.15 K (vibrations below 60 cm^-1 counted as 60): 570.0 J/(mol K)
Rotational constants (GHz): 0.875, 0.221, 0.205

COc1ccc(CN(C)C(=O)CNC(C)=O)cc1, C13H18N2O3:

Vibrational wavenumbers, cm⁻¹: 13, 22, 36, 42, 51, 60, 83, 99, 107, 116, 160, 183, 212, 249, 264, 268, 281, 319, 354, 422, 424, 434, 464, 509, 516, 530, 573, 599, 621, 647, 650, 654, 725, 772, 807, 827, 843, 863, 936, 956, 993, 994, 1007, 1016, 1018, 1033, 1062, 1082, 1125, 1136, 1153, 1183, 1188, 1195, 1214, 1222, 1239, 1259, 1266, 1284, 1309, 1338, 1351, 1375, 1388, 1408, 1455, 1461, 1479, 1480, 1482, 1488, 1492, 1501, 1506, 1512, 1517, 1542, 1551, 1555, 1630, 1665, 1707, 1736, 3021, 3034, 3036, 3055, 3059, 3070, 3090, 3097, 3138, 3146, 3147, 3159, 3167, 3172, 3183, 3206, 3220, 3613
Zero-point energy: 188.6 kcal/mol
Entropy at 298.15 K (vibrations below 60 cm^-1 counted as 60): 600.5 J/(mol K)
Rotational constants (GHz): 0.898, 0.153, 0.145

COc1ccc(CN(C)C(=O)CO)cc1, C11H15NO3:

Vibrational wavenumbers, cm⁻¹: 22, 35, 49, 69, 94, 109, 151, 174, 179, 244, 258, 284, 303, 354, 380, 419, 424, 450, 494, 512, 532, 578, 604, 629, 646, 725, 774, 817, 834, 839, 860, 937, 966, 984, 1009, 1032, 1040, 1082, 1116, 1128, 1154, 1164, 1183, 1197, 1212, 1225, 1239, 1278, 1291, 1306, 1316, 1335, 1356, 1386, 1439, 1457, 1476, 1480, 1482, 1496, 1503, 1507, 1511, 1518, 1551, 1556, 1630, 1663, 1708, 3011, 3023, 3033, 3049, 3055, 3092, 3094, 3137, 3159, 3168, 3172, 3184, 3206, 3220, 3666
Zero-point energy: 157.3 kcal/mol
Entropy at 298.15 K (vibrations below 60 cm^-1 counted as 60): 517.4 J/(mol K)
Rotational constants (GHz): 1.214, 0.277, 0.250

COc1ccc(CN(C)C(=O)COC(C)=O)cc1, C13H17NO4:

Vibrational wavenumbers, cm⁻¹: 23, 24, 39, 52, 72, 76, 96, 106, 131, 140, 165, 185, 247, 259, 289, 293, 311, 340, 352, 411, 422, 429, 468, 510, 531, 554, 588, 600, 631, 645, 691, 721, 772, 829, 833, 840, 853, 865, 939, 967, 982, 1009, 1020, 1030, 1050, 1070, 1082, 1112, 1130, 1146, 1154, 1183, 1202, 1212, 1227, 1234, 1276, 1290, 1308, 1318, 1336, 1343, 1379, 1390, 1410, 1454, 1456, 1474, 1480, 1482, 1482, 1486, 1488, 1507, 1507, 1518, 1535, 1557, 1631, 1663, 1739, 1802, 3022, 3030, 3053, 3067, 3076, 3091, 3105, 3130, 3136, 3145, 3148, 3157, 3169, 3178, 3182, 3205, 3221
Zero-point energy: 180.9 kcal/mol
Entropy at 298.15 K (vibrations below 60 cm^-1 counted as 60): 584.7 J/(mol K)
Rotational constants (GHz): 0.689, 0.223, 0.183

COc1ccc(CN(C)C(=O)C[Si](C)(C)C)cc1, C14H23NO2Si:

Vibrational wavenumbers, cm⁻¹: 16, 23, 25, 33, 61, 73, 89, 110, 136, 140, 155, 159, 170, 175, 193, 196, 216, 223, 244, 258, 286, 297, 358, 390, 424, 438, 454, 498, 526, 557, 582, 614, 645, 668, 679, 683, 701, 714, 722, 732, 768, 779, 811, 833, 833, 840, 860, 872, 879, 886, 944, 966, 985, 1018, 1032, 1083, 1089, 1125, 1146, 1165, 1173, 1183, 1198, 1212, 1236, 1247, 1287, 1290, 1291, 1299, 1310, 1334, 1353, 1382, 1425, 1454, 1456, 1458, 1459, 1464, 1470, 1472, 1475, 1477, 1480, 1484, 1507, 1512, 1518, 1529, 1555, 1630, 1663, 1692, 3022, 3024, 3024, 3027, 3030, 3052, 3066, 3089, 3099, 3106, 3109, 3110, 3111, 3113, 3120, 3122, 3139, 3157, 3162, 3167, 3186, 3205, 3219
Zero-point energy: 217.3 kcal/mol
Entropy at 298.15 K (vibrations below 60 cm^-1 counted as 60): 642.0 J/(mol K)
Rotational constants (GHz): 0.992, 0.142, 0.137

CSCC(=O)N(C)CC#N, C6H10N2OS:

Vibrational wavenumbers, cm⁻¹: 25, 49, 54, 100, 127, 145, 168, 185, 262, 300, 316, 356, 411, 436, 554, 611, 671, 729, 768, 806, 897, 913, 949, 985, 1016, 1041, 1124, 1155, 1200, 1252, 1256, 1329, 1368, 1379, 1436, 1458, 1466, 1474, 1485, 1490, 1499, 1531, 1721, 2292, 3038, 3051, 3082, 3083, 3105, 3144, 3147, 3150, 3153, 3181
Zero-point energy: 100.0 kcal/mol
Entropy at 298.15 K (vibrations below 60 cm^-1 counted as 60): 456.0 J/(mol K)
Rotational constants (GHz): 1.595, 0.793, 0.738